# Bond dissociation enthalpy by substituent, calculated (isolated molecules, 298.15 K, ±0.5 kcal/mol)

substituent,molecule,product,bond dissociation enthalpy (kcal/mol)
dimethylamino,C=Cc1ccc(N(C)C)[nH]1,C=Cc1[c]cc(N(C)C)[nH]1 + [H],119.0
methyl,C=Cc1ccc(C)[nH]1,C=Cc1[c]cc(C)[nH]1 + [H],119.3
hydroxymethyl,C=Cc1ccc(CO)[nH]1,C=Cc1[c]cc(CO)[nH]1 + [H],119.5
cyclopropyl,C=Cc1ccc(C2CC2)[nH]1,C=Cc1[c]cc(C2CC2)[nH]1 + [H],119.3
carbamoyl,C=Cc1ccc(C(N)=O)[nH]1,C=Cc1[c]cc(C(N)=O)[nH]1 + [H],119.5
amino,C=Cc1ccc(N)[nH]1,C=Cc1[c]cc(N)[nH]1 + [H],119.1
phenyl,C=Cc1ccc(-c2ccccc2)[nH]1,C=Cc1[c]cc(-c2ccccc2)[nH]1 + [H],119.2
cyano,C=Cc1ccc(C#N)[nH]1,C=Cc1[c]cc(C#N)[nH]1 + [H],120.2